Enthalpies of isomers, calculated (gas phase, 298.15 K):

C6H8O4 (±0.2 kcal/mol)

isomer               ΔH relative to the lowest isomer listed (kcal/mol)
CO/C=C/C(=O)CC(=O)O  0.0
CO/C=C\C(=O)CC(=O)O  2.9

C6H6BrNO (±0.4 kcal/mol)

isomer            ΔH relative to the lowest isomer listed (kcal/mol)
Brc1coc(C2CC2)n1  0.0
ONc1ccccc1Br      4.9
Brc1cc(C2CC2)on1  23.9
Brc1cc(C2CC2)no1  25.6

C8H8F4 (±0.2 kcal/mol)

isomer                           ΔH relative to the lowest isomer listed (kcal/mol)
FC[C@H]1C=C[C@@H](C(F)(F)F)C=C1  0.0
FC[C@H]1C=C[C@H](C(F)(F)F)C=C1   0.2

C12H8F2N6 (±0.3 kcal/mol)

isomer                                ΔH relative to the lowest isomer listed (kcal/mol)
FC(F)c1cc(/C=N/c2nc[nH]n2)cc2cncnc12  0.0
FC(F)c1cc(/C=N\c2nc[nH]n2)cc2cncnc12  7.1

C3H5N3O2 (±0.18 kcal/mol)

isomer                  ΔH relative to the lowest isomer listed (kcal/mol)
N/C=C\C=N\[N+](=O)[O-]  0.0
N/C=C/C=N/[N+](=O)[O-]  4.4
N/C=C/C=N\[N+](=O)[O-]  5.9
N/C=C\C=N/[N+](=O)[O-]  8.5

C7H12OS (±0.19 kcal/mol)

isomer                   ΔH relative to the lowest isomer listed (kcal/mol)
C1C[C@@H]2SCC[C@@H]2CO1  0.0
C1C[C@@H]2SCC[C@H]2CO1   6.4

C9H12O2S (±0.2 kcal/mol)

isomer                      ΔH relative to the lowest isomer listed (kcal/mol)
C=C(C#CC)CO/C=C/[S@@](C)=O  0.0
C=C(C#CC)CO/C=C\[S@@](C)=O  1.8

C5H11NO3S (±0.5 kcal/mol)

isomer                      ΔH relative to the lowest isomer listed (kcal/mol)
CSC(O)(O)CNC(C)=O           0.0
C[C@@H](CS(C)(=O)=O)C(N)=O  4.0
CS[C@@H](NCCO)C(=O)O        15.3
CCNS(=O)(=O)CC(C)=O         20.5
O=S(=O)(CO)NCC1CC1          47.5